Computed geometry and vibrations (isolated molecules, Å, at the energy minimum)

CCc1ccc(F)cn1, C7H8FN

17
CCc1ccc(F)cn1 C7H8FN
C 1.88 -0.77 0.97
C -0.00 0.40 0.03
H 0.38 0.23 2.14
C -1.28 1.18 0.17
C 0.72 -0.03 1.15
C -2.50 0.33 -0.20
F 3.37 -1.76 -0.56
H -2.59 -0.52 0.48
C 2.26 -1.05 -0.32
H 2.48 -1.12 1.81
H -1.37 1.55 1.18
N 0.38 0.10 -1.22
H -2.39 -0.06 -1.21
H -3.41 0.92 -0.14
C 1.50 -0.61 -1.39
H -1.22 2.04 -0.50
H 1.80 -0.83 -2.40

Frequencies (harmonic, cm-1): 44, 103, 219, 236, 332, 396, 423, 431, 485, 549, 642, 730, 771, 796, 849, 856, 934, 972, 994, 1040, 1075, 1096, 1133, 1245, 1250, 1269, 1290, 1327, 1368, 1410, 1424, 1491, 1505, 1513, 1528, 1633, 1646, 3041, 3053, 3097, 3120, 3131, 3189, 3196, 3217
Zero-point energy: 359 kJ/mol
Entropy at 298.15 K (vibrations below 60 cm^-1 counted as 60): 369.8 J/(mol K)
Rotational constants (GHz): 4.547, 0.973, 0.855

COc1ccc(C(=O)/C=C\[C@H](O)NC(C)=O)cc1, C13H15NO4

33
COc1ccc(C(=O)/C=C\[C@H](O)NC(C)=O)cc1 C13H15NO4
C -1.36 -3.15 1.28
H 2.36 5.88 -0.62
O 0.17 0.69 -1.10
H 0.95 4.93 -1.15
H 0.49 -2.17 1.64
C 1.72 5.03 -0.39
H 1.27 2.68 -1.38
O -3.40 -4.17 0.83
O 4.24 1.56 -0.98
C 2.57 3.80 -0.26
H -3.72 -2.14 -0.96
H 1.29 -0.22 1.84
N 2.19 2.73 -0.98
O 3.57 3.78 0.45
H 3.28 0.98 1.31
C -2.80 -2.15 -0.38
H -5.16 -5.07 0.47
C 2.86 1.44 -0.80
H -1.18 -3.95 1.99
C -1.86 -1.15 -0.58
H 1.25 5.23 0.58
C 0.30 -0.03 -0.11
C -2.55 -3.15 0.55
C 1.41 0.18 0.85
C -0.43 -2.14 1.08
H -2.03 -0.37 -1.31
C 2.53 0.85 0.55
H -5.21 -3.31 0.28
C -4.62 -4.21 0.10
H -4.44 -4.32 -0.97
C -0.67 -1.13 0.15
H 4.51 2.28 -0.39
H 2.49 0.79 -1.59

Frequencies (harmonic, cm-1): 17, 36, 43, 54, 66, 85, 94, 126, 134, 171, 226, 232, 242, 268, 304, 332, 374, 375, 413, 424, 458, 491, 512, 520, 532, 550, 618, 637, 644, 662, 678, 723, 777, 805, 819, 832, 841, 870, 911, 975, 990, 1003, 1015, 1023, 1028, 1042, 1063, 1078, 1103, 1134, 1138, 1182, 1190, 1213, 1222, 1271, 1278, 1305, 1320, 1334, 1345, 1357, 1406, 1437, 1453, 1463, 1480, 1481, 1493, 1508, 1516, 1549, 1555, 1619, 1647, 1659, 1699, 1714, 3029, 3060, 3100, 3126, 3143, 3155, 3164, 3177, 3195, 3203, 3204, 3215, 3224, 3632, 3683
Zero-point energy: 697 kJ/mol
Entropy at 298.15 K (vibrations below 60 cm^-1 counted as 60): 570.7 J/(mol K)
Rotational constants (GHz): 1.325, 0.144, 0.138

C=C/C=C(/O)C(=O)COC, C7H10O3

20
C=C/C=C(/O)C(=O)COC C7H10O3
H 0.08 1.59 0.51
H -1.82 -0.13 -1.93
C 1.81 2.32 1.42
H -1.94 -1.67 0.57
H -3.30 -0.94 -0.30
O -0.23 -1.97 -1.80
C -0.05 -0.96 -1.14
O -1.71 0.34 0.08
H 2.70 -0.05 0.78
H 1.37 3.27 1.69
H -0.62 1.09 -1.44
C 1.70 0.13 0.39
C 1.11 1.40 0.75
H -2.98 -0.50 1.40
H 1.47 -2.57 -1.11
H 2.84 2.15 1.71
C -1.09 0.15 -1.17
C -2.52 -0.76 0.45
C 1.21 -0.88 -0.36
O 1.97 -2.00 -0.50

Frequencies (harmonic, cm-1): 42, 70, 104, 123, 163, 186, 219, 228, 312, 377, 407, 428, 483, 518, 608, 636, 670, 730, 786, 908, 930, 951, 979, 1017, 1029, 1132, 1183, 1187, 1200, 1226, 1267, 1301, 1326, 1347, 1390, 1430, 1481, 1483, 1500, 1504, 1514, 1635, 1669, 1699, 3013, 3036, 3077, 3111, 3149, 3153, 3154, 3230, 3251, 3675
Zero-point energy: 426 kJ/mol
Entropy at 298.15 K (vibrations below 60 cm^-1 counted as 60): 429.8 J/(mol K)
Rotational constants (GHz): 1.488, 1.118, 0.719

C=C/C=C(\O)C(=O)COC, C7H10O3

20
C=C/C=C(\O)C(=O)COC C7H10O3
H -0.25 -1.87 2.26
C 1.82 1.87 0.31
H -1.39 1.92 0.79
H -0.67 -2.92 -1.05
H 2.08 2.54 1.14
H 2.38 2.16 -0.57
C -0.59 -0.79 -0.65
C -0.90 -1.83 -2.84
O 0.45 1.98 -0.01
C -0.41 -0.89 0.69
H 2.09 0.85 0.58
O -0.32 -2.08 1.31
H -0.62 0.20 -1.08
C -0.37 1.71 1.09
H -0.95 -0.86 -3.32
H -0.12 2.34 1.95
C -0.72 -1.94 -1.51
C -0.31 0.27 1.60
O -0.21 0.05 2.79
H -1.00 -2.70 -3.47

Frequencies (harmonic, cm-1): 41, 79, 98, 121, 146, 166, 196, 247, 316, 390, 402, 417, 462, 541, 601, 619, 691, 740, 842, 878, 932, 960, 971, 1026, 1030, 1092, 1153, 1186, 1209, 1228, 1272, 1315, 1323, 1345, 1382, 1429, 1469, 1477, 1491, 1504, 1512, 1649, 1681, 1713, 3006, 3028, 3068, 3100, 3148, 3152, 3188, 3214, 3246, 3672
Zero-point energy: 426 kJ/mol
Entropy at 298.15 K (vibrations below 60 cm^-1 counted as 60): 431.7 J/(mol K)
Rotational constants (GHz): 1.706, 0.934, 0.673